Calculated proton affinities (isolated molecules, 298.15 K, from a machine-learned potential, ±0.5 kcal/mol)

COCCC(=O)OC(C)Cc1ccccc1

ion formed: atom | proton affinity (kcal/mol)
- COCCC(=[OH+])OC(C)Cc1ccccc1: O | 219.2

CN(C=O)CC1CCC1

- CN(C=[OH+])CC1CCC1: O | 215.6

CSC(C)OC(C)=O

- CSC(C)OC(C)=[OH+]: O | 203.6
- C[SH+]C(C)OC(C)=O: S | 202.1
- CSC(C)[OH+]C(C)=O: O | 185.1

CCCCCS(C)(=O)=O

- CCCCCS(C)(=O)=[OH+]: O | 196.0